## Tautomeric equilibria, calculated (gas phase, 298.15 K, machine-learned potential, ±0.5 kcal/mol)

| tautomer A | tautomer B | ΔH (A to B) (kcal/mol) | ΔG (A to B) (kcal/mol) | B at equilibrium (%) |
| --- | --- | --- | --- | --- |
| C#CCC(=O)C=CCC=O | C#CCC(=O)C=CC=CO | 1.7 | 1.9 | 4 |
| C#CCC(=O)C=CCC=O | C#CC=C(O)C=CC=CO | 2.9 | 3.8 | <1 |
| C#CCC(=O)C=CCC=O | C#CC=C(O)C=CCC=O | 0.9 | 1.2 | 12 |
| C#CCC(=O)C=CCC=O | C#CCC(=O)CC=CC=O | -2.1 | -2.3 | 98 |
| C#CCC(=O)C=CCCC | C#CCC(=O)CC=CCC | 1.6 | 1.2 | 12 |
| C#CCC(=O)C=CCCC | C#CC=C(O)C=CCCC | 1.1 | 1.3 | 10 |
| C#CCC(=O)C=CCCC | C#CCC(O)=CC=CCC | 7.2 | 7.1 | <1 |
| C#CCC(=O)C=CCCC | C#CC=C(O)CC=CCC | 4.2 | 4.2 | <1 |
| C#CCC(=O)C=CCCc1ccccc1 | C#CC=C(O)C=CCCc1ccccc1 | 1.1 | 1.2 | 11 |
| C#CCC(=O)C=CCCc1ccccc1 | C#CCC(O)=CC=CCc1ccccc1 | 7.7 | 7.3 | <1 |
| C#CCC(=O)C=CCCc1ccccc1 | C#CC=C(O)CC=CCc1ccccc1 | 5.6 | 5.5 | <1 |
| C#CCC(=O)C=CCCc1ccccc1 | C#CCC(=O)CC=CCc1ccccc1 | 2.1 | 1.5 | 7 |
| C#CCC(=O)C=CCN | C#CC=C(O)C=CCN | 0.9 | 1.5 | 7 |
| C#CCC(=O)C=CCOC | C#CC=C(O)C=CCOC | 2.7 | 3.2 | <1 |
| C#CCC(=O)C=CCS | C#CC=C(O)C=CCS | 1.4 | 1.6 | 6 |
| C#CCC(=O)C=CCS(C)(=O)=O | C#CC=C(O)C=CCS(C)(=O)=O | 0.4 | 0.5 | 29 |
| C#CCC(=O)C=CC[N+](=O)[O-] | C#CC=C(O)C=CC=[N+]([O-])O | 4.7 | 5.3 | <1 |
| C#CCC(=O)C=CC[N+](=O)[O-] | C#CC=C(O)CC=C=[N+]([O-])O | 41.6 | 41.0 | <1 |
| C#CCC(=O)C=CC[N+](=O)[O-] | C#CCC(=O)C=CC=[N+]([O-])O | 5.1 | 5.1 | <1 |
| C#CCC(=O)C=CC[N+](=O)[O-] | C#CCC(=O)CC=C[N+](=O)[O-] | 0.8 | 0.4 | 33 |
| C#CCC(=O)C=CCc1ccccc1 | C#CCC(=O)CC=Cc1ccccc1 | -0.6 | -0.8 | 78 |
| C#CCC(=O)C=CCc1ccccc1 | C#CC=C(O)CC=Cc1ccccc1 | 2.1 | 2.4 | 2 |
| C#CCC(=O)C=CCc1ccccc1 | C#CC=C(O)C=CCc1ccccc1 | 1.3 | 1.7 | 5 |
| C#CCC(=O)C=CCc1ccccc1 | C#CCC(O)=CC=Cc1ccccc1 | 5.5 | 5.9 | <1 |
| C#CCC=CC(=O)CBr | C#CC=CCC(=O)CBr | -1.5 | -1.1 | 87 |
| C#CCC=CC(=O)CBr | C#CC=CCC(O)=CBr | 6.0 | 6.4 | <1 |
| C#CCC=CC(=O)CBr | C#CCC=CC(O)=CBr | 5.5 | 5.8 | <1 |
| C#CCC=CC(=O)CBr | C#CC=CC=C(O)CBr | 2.2 | 2.5 | 1 |
| C#CCC=CC(=O)CC#N | C#CC=CCC(O)=CC#N | 1.9 | 2.5 | 1 |
| C#CCC=CC(=O)CC#N | C#CCC=CC(O)=CC#N | 1.1 | 1.6 | 6 |
| C#CCC=CC(=O)CC#N | C#CC=CCC(=O)CC#N | -1.7 | -1.2 | 88 |
| C#CCC=CC(=O)CC#N | C#CC=CC=C(O)CC#N | 3.4 | 3.5 | <1 |
| C#CCC=CC(=O)CC(C)(C)C | C#CC=CCC(=O)CC(C)(C)C | -1.5 | -1.2 | 89 |
| C#CCC=CC(=O)CC(C)(C)C | C#CCC=CC(O)=CC(C)(C)C | 10.8 | 10.9 | <1 |
| C#CCC=CC(=O)CC(C)(C)C | C#CC=CC=C(O)CC(C)(C)C | 3.7 | 3.9 | <1 |
| C#CCC=CC(=O)CC(C)(C)C | C#CC=CCC(O)=CC(C)(C)C | 10.9 | 11.3 | <1 |